**Bond dissociation enthalpies of O=C(C=CCO)c1ccco1 (calculated, isolated molecules, 298.15 K, machine-learned potential, ±0.5 kcal/mol)**

bond: radicals formed; bond dissociation enthalpy (kcal/mol)
C-C: O=[C]c1ccco1 + [CH]=CCO; 98.7
C-C: [CH]=CC(=O)c1ccco1 + [CH2]O; 99.7
C-O: [CH2]C=CC(=O)c1ccco1 + [OH]; 75.9
C-C: O=[C]C=CCO + [c]1ccco1; 106.5
C-H: O=C([C]=CCO)c1ccco1 + [H]; 108.8
C-H: O=C(C=[C]CO)c1ccco1 + [H]; 106.5
C-H: O=C(C=C[CH]O)c1ccco1 + [H]; 66.4
O-H: [O]CC=CC(=O)c1ccco1 + [H]; 105.5
C-H: O=C(C=CCO)c1[c]cco1 + [H]; 120.6
C-H: O=C(C=CCO)c1c[c]co1 + [H]; 120.1
C-H: O=C(C=CCO)c1cc[c]o1 + [H]; 119.5